## Reaction thermochemistry (computed, gas phase, 298.15 K, ±0.04 eV)

reaction: type | reaction enthalpy (eV) | Gibbs energy of reaction (eV)
- NC(=O)c1ccnc(-c2ccccc2)n1 + O (water) = N (ammonia) + O=C(O)c1ccnc(-c2ccccc2)n1: hydrolysis of the C(=O)-N bond | 0.187 | 0.200
- NC(=O)c1ccnc(-c2ccccc2)n1 + ClCl (chlorine) = NC(=O)c1ccnc(-c2ccc(Cl)cc2)n1 + Cl (hydrogen chloride): chlorination of the aromatic ring | -1.279 | -1.257
- NC(=O)c1ccnc(-c2ccccc2)n1 + ClCl (chlorine) = NC(=O)c1nc(-c2ccccc2)ncc1Cl + Cl (hydrogen chloride): chlorination of the aromatic ring | -0.969 | -0.944